## Reaction energies (calculated, gas phase, 298.15 K, from a machine-learned potential, ±3 kJ/mol)

reaction: type | heat of reaction (kJ/mol) | ΔG (kJ/mol)
- C=CC(CC#N)OC(=O)CC1CO1 + 1,3-butadiene (C=CC=C) = N#CCC(OC(=O)CC1CO1)C1CC=CCC1: Diels-Alder reaction with 1,3-butadiene | -172.8 | -109.0
- C=CC(CC#N)OC(=O)CC1CO1 + methane (C) = C=CC(C)OC(=O)CC1CO1 + acetonitrile (CC#N): exchange of groups with methane | 1.1 | -5.2
- C=CC(CC#N)OC(=O)CC1CO1 + hydrogen chloride (Cl) = N#CCC(CCCl)OC(=O)CC1CO1: addition of hydrogen chloride to the C=C bond | -68.8 | -19.9
- C=CC(CC#N)OC(=O)CC1CO1 + methane (C) = C=CCOC(=O)CC1CO1 + CCC#N: exchange of groups with methane | 20.6 | 9.7
- C=CC(CC#N)OC(=O)CP(C)C + 1,3-butadiene (C=CC=C) = CP(C)CC(=O)OC(CC#N)C1CC=CCC1: Diels-Alder reaction with 1,3-butadiene | -173.5 | -109.9
- C=CC(CC#N)OC(=O)CP(C)C + hydrogen ([H][H]) = CCC(CC#N)OC(=O)CP(C)C: hydrogenation of the C=C bond | -132.8 | -96.7
- C=CC(CC#N)OC(=O)CP(C)C + bromine (BrBr) = CP(C)CC(=O)OC(CC#N)C(Br)CBr: addition of bromine to the C=C bond | -112.5 | -63.1
- C=CC(CC#N)OC(=O)CP(C)C + water (O) = C=CC(CC(N)=O)OC(=O)CP(C)C: addition of water to the C≡N bond | -73.2 | -24.4
- C=CC(CC(=O)O)OC(=O)CCOC = C=CC(C)OC(=O)CCOC + carbon dioxide (O=C=O): loss of carbon dioxide | -33.9 | -79.1
- C=CC(CC(=O)O)OC(=O)CCOC + hydrogen chloride (Cl) = COCCC(=O)OC(CC(=O)O)C(C)Cl: addition of hydrogen chloride to the C=C bond | -72.2 | -21.7
- C=CC(CC(=O)O)OC(=O)CCOC + methane (C) = propene (C=CC) + COCCC(=O)OCCC(=O)O: exchange of groups with methane | 16.6 | 8.4
- C=CC(CC(=O)O)OC(=O)CCOC + methane (C) = ethylene (C=C) + COCCC(=O)OC(C)CC(=O)O: exchange of groups with methane | 8.6 | 10.5
- C=CC(CC(=O)O)OC(C)=O + chlorine (ClCl) = C=CC(OC(C)=O)C(Cl)C(=O)O + hydrogen chloride (Cl): chlorination of a saturated carbon | -98.2 | -95.3
- C=CC(CC(=O)O)OC(C)=O + bromine (BrBr) = CC(=O)OC(CC(=O)O)C(Br)CBr: addition of bromine to the C=C bond | -116.6 | -65.0
- C=CC(CC(=O)O)OC(C)=O + water (O) = CC(=O)OC(CC(=O)O)C(C)O: addition of water to the C=C bond | -58.4 | -10.0
- C=CC(CC(=O)O)OC(C)=O + methylamine (CN) = C=CC(CC(=O)NC)OC(C)=O + water (O): condensation of the acid with methylamine | -28.4 | -24.3
- C=CC(CC(C)=O)OC(=O)CC=O + hydrogen chloride (Cl) = CC(=O)CC(CCCl)OC(=O)CC=O: addition of hydrogen chloride to the C=C bond | -66.7 | -22.2
- C=CC(CC(C)=O)OC(=O)CC=O + methylamine (CN) = C=CC(CC(C)=NC)OC(=O)CC=O + water (O): imine formation with methylamine | -7.2 | -3.9
- C=CC(CC(C)=O)OC(=O)CC=O + water (O) = CC(=O)CC(OC(=O)CC=O)C(C)O: addition of water to the C=C bond | -58.0 | -8.4
- C=CC(CC(C)=O)OC(=O)CC=O + water (O) = C=CC(O)CC(C)=O + O=CCC(=O)O: hydrolysis of the C(=O)-O bond | 7.2 | -3.9
- C=CC(CC(C)=O)OC(=O)CN(C)C + hydrogen chloride (Cl) = CC(=O)CC(OC(=O)CN(C)C)C(C)Cl: addition of hydrogen chloride to the C=C bond | -78.0 | -32.3
- C=CC(CC(C)=O)OC(=O)CN(C)C + chlorine (ClCl) = C=CC(CC(C)=O)OC(=O)CN(C)CCl + hydrogen chloride (Cl): chlorination of a saturated carbon | -141.2 | -139.8
- C=CC(CC(C)=O)OC(=O)CN(C)C + methane (C) = C=CCOC(=O)CN(C)C + 2-butanone (CCC(C)=O): exchange of groups with methane | 21.7 | 8.0
- C=CC(CC(C)=O)OC(=O)CN(C)C + hydroxylamine (NO) = C=CC(CC(C)=NO)OC(=O)CN(C)C + water (O): oxime formation | -46.4 | -37.9
- C=CC(CC)OC(C)=O + hydrogen bromide (Br) = CCC(CCBr)OC(C)=O: addition of hydrogen bromide to the C=C bond | -75.0 | -28.4
- C=CC(CC)OC(C)=O + water (O) = CCC(OC(C)=O)C(C)O: addition of water to the C=C bond | -55.9 | -4.8
- C=CC(CC)OC(C)=O + methane (C) = C=CC(CC)OC=O + ethane (CC): exchange of groups with methane | 42.3 | 41.6
- C=CC(CC)OC(C)=O + 1,3-butadiene (C=CC=C) = CCC(OC(C)=O)C1CC=CCC1: Diels-Alder reaction with 1,3-butadiene | -168.4 | -105.1
- C=CC(CCO)OC(=O)CO + hydrogen chloride (Cl) = O=C(CO)OC(CCO)CCCl: addition of hydrogen chloride to the C=C bond | -64.6 | -20.6
- C=CC(CCO)OC(=O)CO = C=CC(C=C)OC(=O)CO + water (O): loss of water | 52.6 | 2.2
- C=CC(CCO)OC(=O)CO + chlorine (ClCl) = C=CC(CCO)OC(=O)C(O)Cl + hydrogen chloride (Cl): chlorination of a saturated carbon | -121.0 | -120.0
- C=CC(CCO)OC(=O)CO + bromine (BrBr) = O=C(CO)OC(CCO)C(Br)CBr: addition of bromine to the C=C bond | -112.2 | -64.4